Computed positions (Å) and forces (eV/Å, ±0.009), a distorted molecule. Atoms in the order of the SMILES, hydrogens last

CC(C)(C)CC(=O)O/N=C/B(O)O

Energy above the relaxed shape: 9.37 eV

atom  x (Å)  y (Å)  z (Å)  Fx (eV/Å)  Fy (eV/Å)  Fz (eV/Å)
C1    -0.68  1.62   0.75   -8.15      13.20      -7.72
C2    -1.83  1.06   -0.01  1.46       -7.60      4.00
C3    -2.64  1.91   -0.63  -1.26      12.28      -3.25
C4    -2.98  0.29   0.96   12.12      0.68       5.04
C5    -1.18  -0.02  -1.14  -4.73      2.36       0.10
C6    -0.34  -1.07  -0.56  -0.31      -1.03      0.59
O7    -0.70  -2.10  0.09   1.85       3.45       -2.13
O8    0.84   -0.54  -0.96  2.06       -3.22      1.60
N9    2.04   -1.54  -0.32  -13.89     -4.77      1.08
C10   3.05   -1.08  -0.39  14.26      5.79       -1.25
B11   4.24   -2.12  0.39   -2.61      2.80       -3.57
O12   3.84   -3.28  0.92   -3.11      0.04       -0.09
O13   5.38   -1.56  -0.13  2.66       -4.88      3.50
H14   -1.02  2.40   1.47   -0.40      -0.63      0.03
H15   -0.22  1.05   1.19   8.68       -10.17     7.19
H16   -0.15  2.40   0.05   -0.04      -1.99      0.83
H17   -3.01  3.07   0.00   0.51       -3.77      -0.75
H18   -1.92  2.65   -1.18  -0.86      -1.03      -0.49
H19   -3.42  1.76   -1.31  -0.97      -1.09      -0.50
H20   -3.27  0.97   1.68   -0.94      1.40       1.14
H21   -2.26  -0.50  1.51   -2.39      1.11       -1.15
H22   -3.61  -0.04  0.37   -6.47      -3.66      -5.40
H23   -0.71  0.74   -1.90  -0.79      -2.03      1.24
H24   -2.14  -0.54  -1.50  1.32       0.84       -0.23
H25   3.44   -0.18  -1.04  -0.89      -1.36      1.46
H26   2.75   -3.31  0.79   3.93       0.27       0.51
H27   6.03   -2.34  0.28   -1.05      3.00       -1.80